Relaxed molecules, calculated positions (Å). Atoms in no particular order

atom  x (Å)   y (Å)   z (Å)
C1    0.132   -0.231  0.175
H2    3.944   -0.518  -1.733
C3    -0.285  0.097   1.461
H4    0.385   -0.055  2.294
H5    -2.662  0.643   -1.539
H6    -0.377  -0.294  -1.906
O7    3.425   -0.974  -1.062
Br8   1.828   -2.348  0.868
F9    -3.613  1.290   0.767
N10   1.437   -0.765  -0.014
O11   2.049   0.721   -1.621
C12   -2.383  0.792   0.574
C13   -1.985  0.480   -0.715
C14   2.288   -0.262  -0.962
C15   -1.559  0.606   1.669
C16   -0.716  -0.047  -0.911
H17   -1.909  0.867   2.655

SMILES: O=C(O)N(Br)c1ccc(F)cc1

---

atom  x (Å)   y (Å)   z (Å)
C1    -0.855  -0.499  -2.327
H2    1.745   -0.514  1.999
H3    -1.092  1.245   0.438
H4    2.526   -0.869  0.462
C5    -2.118  0.080   -2.627
H6    -2.298  0.755   -3.448
H7    -0.321  1.037   2.022
H8    0.047   -0.312  -2.893
C9    -0.071  -2.202  1.746
O10   -0.953  -3.031  1.622
H11   0.374   3.428   1.788
H12   0.261   -1.829  2.725
C13   0.533   2.751   0.953
H14   0.037   -3.138  -0.585
S15   -2.473  -1.406  -0.573
H16   -4.125  -0.048  -1.738
C17   1.116   0.759   0.402
H18   1.140   -1.932  -1.267
C19   0.264   -2.074  -0.634
C20   -0.886  -1.323  -1.236
H21   2.311   1.858   1.865
H22   0.313   3.275   0.024
C23   1.575   -0.587  0.922
C24   1.887   2.014   0.872
H25   1.049   0.747   -0.687
C26   -3.085  -0.324  -1.750
N27   0.609   -1.650  0.715
C28   -0.168  1.374   0.995
H29   2.656   2.418   0.217

SMILES: O=CN(Cc1cccs1)CC1CCC1

---

atom  x (Å)   y (Å)   z (Å)
H1    -0.146  2.115   2.241
H2    -0.390  -0.249  1.166
H3    -1.786  4.094   0.570
H4    -2.526  1.212   1.310
H5    -2.926  2.002   -0.228
C6    -1.734  3.251   1.255
N7    1.504   -2.340  -1.539
H8    1.484   -5.465  -0.601
H9    -2.205  3.527   2.194
H10   -0.503  2.122   -0.796
C11   0.879   -1.725  -0.611
B12   1.897   -3.727  -1.340
C13   -0.717  1.679   0.177
C14   -0.310  2.658   1.310
C15   -2.193  1.945   0.574
H16   0.537   3.314   1.125
C17   0.427   -0.350  -0.754
H18   3.480   -3.508  -2.412
C19   -0.214  0.287   0.235
H20   0.632   0.135   -1.701
O21   1.115   -4.580  -0.620
O22   3.048   -4.197  -1.905
H23   0.648   -2.202  0.350

SMILES: OB(O)/N=C/C=C/C1CCC1